Computed positions (bohr) and forces (hartree/bohr, ±0.00018), one bond to hydrogen stretched or pressed. Atoms in the order of the SMILES, hydrogens last

molecule                              bond    relaxed length (bohr)  length (bohr)  force on H, away from its neighbour (hartree/bohr)  energy above the relaxed shape (hartree)
O=C1OC[C@H](C(F)(F)F)[C@H]1Cc1ccccc1  C4–H18  2.050                  2.461          -0.0787                                             0.0199
CP(C)C[C@H](Cl)c1ccc(C(F)(F)F)cc1     C1–H18  2.057                  1.892          0.0732                                              0.0055
C=C(C)NC(=S)NOC(F)(F)F                N7–H19  1.914                  2.486          -0.1032                                             0.0406
CO/C=C/CC(=O)O                        C4–H13  2.040                  2.447          -0.0829                                             0.0206
N#Cc1ccc(C[C@H](F)C(N)=O)cc1          C5–H16  2.043                  1.880          0.0754                                              0.0056
C#CCC#CCCC=C                          C3–H11  2.060                  2.680          -0.0839                                             0.0355

O=C1OC[C@H](C(F)(F)F)[C@H]1Cc1ccccc1:

O1: at (1.264, -5.231, -2.429); force (0.0002, 0.0008, -0.0005)
C2: at (1.648, -3.024, -2.721); force (-0.0006, -0.0001, 0.0013)
O3: at (1.198, -1.830, -4.939); force (-0.0002, 0.0033, -0.0019)
C4: at (1.918, 0.773, -4.792); force (-0.0492, 0.0345, -0.0332)
C5: at (2.023, 1.379, -1.967); force (-0.0022, 0.0019, -0.0015)
C6: at (3.855, 3.469, -1.378); force (-0.0006, 0.0009, -0.0006)
F7: at (3.858, 4.032, 1.087); force (-0.0001, -0.0002, 0.0002)
F8: at (3.260, 5.581, -2.637); force (0.0001, -0.0003, 0.0005)
F9: at (6.231, 2.873, -2.007); force (0.0006, -0.0003, -0.0003)
C10: at (2.693, -1.164, -0.794); force (0.0000, -0.0008, 0.0000)
C11: at (1.747, -1.695, 1.891); force (-0.0007, -0.0004, -0.0003)
C12: at (-1.010, -1.091, 2.268); force (0.0004, 0.0003, 0.0001)
C13: at (-2.884, -2.779, 1.494); force (-0.0001, -0.0003, 0.0000)
C14: at (-5.425, -2.176, 1.790); force (0.0000, -0.0002, 0.0000)
C15: at (-6.127, 0.117, 2.865); force (-0.0005, 0.0001, 0.0001)
C16: at (-4.274, 1.805, 3.652); force (0.0001, 0.0001, 0.0000)
C17: at (-1.734, 1.201, 3.353); force (0.0003, -0.0001, -0.0001)
H18: at (0.235, 2.092, -6.010); force (0.0544, -0.0418, 0.0385)
H19: at (3.758, 1.001, -5.691); force (-0.0028, 0.0020, -0.0025)
H20: at (0.173, 1.998, -1.306); force (0.0001, -0.0002, 0.0003)
H21: at (4.744, -1.424, -0.838); force (0.0003, 0.0000, -0.0001)
H22: at (2.093, -3.691, 2.268); force (0.0000, 0.0003, -0.0001)
H23: at (2.880, -0.601, 3.215); force (0.0003, 0.0003, 0.0003)
H24: at (-2.346, -4.568, 0.666); force (0.0000, 0.0000, 0.0000)
H25: at (-6.856, -3.506, 1.190); force (0.0001, 0.0002, 0.0000)
H26: at (-8.103, 0.580, 3.098); force (0.0002, -0.0001, 0.0000)
H27: at (-4.801, 3.585, 4.504); force (-0.0001, 0.0001, 0.0000)
H28: at (-0.295, 2.517, 3.972); force (-0.0001, -0.0001, 0.0000)

CP(C)C[C@H](Cl)c1ccc(C(F)(F)F)cc1:

C1: at (-6.169, -3.960, 2.088); force (0.0085, 0.0266, -0.0638)
P2: at (-2.791, -3.393, 1.521); force (-0.0003, 0.0007, -0.0010)
C3: at (-3.050, -1.833, -1.572); force (-0.0001, -0.0005, 0.0001)
C4: at (-2.440, -0.634, 3.665); force (0.0004, -0.0003, -0.0004)
C5: at (0.310, 0.071, 4.126); force (-0.0004, 0.0001, -0.0004)
Cl6: at (0.453, 2.555, 6.454); force (0.0001, 0.0001, 0.0001)
C7: at (1.654, 0.857, 1.751); force (-0.0002, 0.0000, 0.0004)
C8: at (3.390, -0.783, 0.650); force (0.0001, 0.0000, 0.0000)
C9: at (4.507, -0.194, -1.654); force (0.0000, -0.0002, 0.0003)
C10: at (3.892, 2.057, -2.851); force (-0.0002, 0.0006, -0.0007)
C11: at (5.018, 2.647, -5.385); force (0.0001, -0.0005, -0.0001)
F12: at (7.366, 1.741, -5.606); force (0.0001, 0.0000, -0.0001)
F13: at (3.660, 1.621, -7.267); force (0.0000, 0.0002, 0.0003)
F14: at (5.120, 5.131, -5.825); force (-0.0001, 0.0002, 0.0000)
C15: at (2.178, 3.727, -1.756); force (-0.0001, -0.0006, 0.0005)
C16: at (1.068, 3.123, 0.540); force (0.0000, 0.0005, -0.0004)
H17: at (-7.279, -2.231, 1.906); force (0.0005, 0.0000, -0.0013)
H18: at (-6.419, -4.680, 3.820); force (-0.0093, -0.0278, 0.0671)
H19: at (-6.855, -5.337, 0.720); force (0.0003, 0.0007, -0.0011)
H20: at (-4.355, -0.237, -1.518); force (0.0001, -0.0001, 0.0001)
H21: at (-3.747, -3.217, -2.930); force (0.0001, 0.0002, 0.0001)
H22: at (-1.210, -1.181, -2.216); force (0.0003, 0.0002, -0.0002)
H23: at (-3.478, 0.996, 2.936); force (0.0000, 0.0000, 0.0000)
H24: at (-3.288, -1.171, 5.466); force (-0.0002, 0.0001, 0.0002)
H25: at (1.299, -1.515, 4.976); force (0.0002, -0.0003, 0.0001)
H26: at (3.855, -2.540, 1.583); force (0.0000, -0.0002, 0.0001)
H27: at (5.855, -1.471, -2.502); force (0.0000, 0.0000, 0.0000)
H28: at (1.728, 5.484, -2.688); force (0.0000, 0.0002, -0.0001)
H29: at (-0.247, 4.424, 1.409); force (0.0001, -0.0001, 0.0000)

C=C(C)NC(=S)NOC(F)(F)F:

C1: at (1.145, 1.031, 5.124); force (-0.0005, 0.0000, 0.0001)
C2: at (1.735, 0.664, 2.700); force (0.0002, 0.0002, -0.0001)
C3: at (4.351, 1.009, 1.670); force (-0.0004, 0.0007, 0.0000)
N4: at (0.038, -0.072, 0.779); force (-0.0002, 0.0003, -0.0002)
C5: at (-2.343, -0.931, 0.909); force (-0.0024, -0.0071, 0.0018)
S6: at (-4.157, -1.456, 3.376); force (-0.0001, 0.0005, 0.0011)
N7: at (-3.473, -1.312, -1.473); force (-0.0691, -0.0697, -0.0040)
O8: at (-1.718, -1.954, -3.429); force (0.0025, 0.0005, 0.0019)
C9: at (-2.080, -0.358, -5.430); force (-0.0016, -0.0004, 0.0011)
F10: at (-4.394, -0.513, -6.357); force (0.0003, 0.0001, -0.0003)
F11: at (-0.442, -1.053, -7.175); force (0.0003, 0.0000, -0.0006)
F12: at (-1.644, 2.033, -4.810); force (0.0001, 0.0000, -0.0003)
H13: at (2.640, 1.593, 6.393); force (0.0002, -0.0001, 0.0001)
H14: at (-0.736, 0.788, 5.851); force (0.0001, 0.0001, -0.0002)
H15: at (5.616, 1.642, 3.155); force (0.0001, 0.0000, 0.0001)
H16: at (5.078, -0.756, 0.896); force (0.0000, -0.0004, -0.0002)
H17: at (4.370, 2.419, 0.164); force (0.0000, -0.0001, 0.0000)
H18: at (0.772, -0.047, -0.978); force (0.0003, -0.0002, -0.0003)
H19: at (-5.142, -3.149, -1.333); force (0.0703, 0.0758, 0.0001)

CO/C=C/CC(=O)O:

C1: at (4.886, -2.236, 0.509); force (0.0012, -0.0001, -0.0001)
O2: at (4.679, 0.351, -0.140); force (0.0004, -0.0001, 0.0000)
C3: at (2.316, 1.177, -0.643); force (0.0012, -0.0050, 0.0014)
C4: at (0.177, -0.159, -0.633); force (-0.0021, -0.0713, 0.0163)
C5: at (-2.295, 1.069, -1.219); force (-0.0010, -0.0038, 0.0011)
C6: at (-4.217, 0.714, 0.855); force (0.0000, -0.0014, 0.0012)
O7: at (-4.062, -0.746, 2.589); force (-0.0006, 0.0012, -0.0009)
O8: at (-6.238, 2.233, 0.511); force (-0.0001, -0.0001, 0.0001)
H9: at (6.868, -2.573, 0.900); force (0.0003, 0.0003, 0.0000)
H10: at (4.269, -3.433, -1.052); force (0.0000, 0.0000, 0.0002)
H11: at (3.758, -2.662, 2.181); force (0.0001, -0.0002, 0.0002)
H12: at (2.334, 3.174, -1.084); force (-0.0009, -0.0004, 0.0000)
H13: at (0.146, -2.539, -0.066); force (0.0003, 0.0806, -0.0193)
H14: at (-3.153, 0.287, -2.929); force (0.0001, 0.0001, 0.0001)
H15: at (-2.079, 3.089, -1.559); force (0.0008, 0.0000, 0.0000)
H16: at (-7.395, 1.855, 1.871); force (0.0002, 0.0000, -0.0003)

N#Cc1ccc(C[C@H](F)C(N)=O)cc1:

N1: at (-1.244, 8.454, 4.791); force (-0.0001, 0.0002, 0.0001)
C2: at (-1.327, 6.606, 3.622); force (0.0002, -0.0006, -0.0006)
C3: at (-1.417, 4.311, 2.178); force (-0.0001, 0.0007, 0.0012)
C4: at (-2.511, 2.149, 3.220); force (0.0006, 0.0010, -0.0013)
C5: at (-2.585, -0.065, 1.819); force (0.0298, 0.0592, -0.0287)
C6: at (-1.584, -0.155, -0.619); force (0.0007, 0.0018, 0.0000)
C7: at (-1.595, -2.580, -2.098); force (-0.0001, -0.0002, 0.0004)
C8: at (0.689, -4.228, -1.524); force (0.0003, -0.0001, 0.0003)
F9: at (0.616, -4.983, 0.998); force (-0.0002, 0.0001, -0.0002)
C10: at (3.142, -2.839, -2.082); force (0.0001, 0.0002, 0.0005)
N11: at (4.741, -2.594, -0.121); force (0.0002, 0.0002, -0.0008)
O12: at (3.528, -2.034, -4.200); force (0.0001, 0.0000, -0.0005)
C13: at (-0.495, 2.021, -1.638); force (0.0003, -0.0006, -0.0010)
C14: at (-0.407, 4.246, -0.256); force (-0.0001, 0.0004, 0.0000)
H15: at (-3.292, 2.217, 5.104); force (0.0000, -0.0001, 0.0000)
H16: at (-3.360, -1.609, 2.561); force (-0.0311, -0.0619, 0.0297)
H17: at (-1.561, -2.190, -4.118); force (-0.0001, 0.0001, -0.0001)
H18: at (-3.284, -3.680, -1.679); force (0.0000, 0.0000, -0.0001)
H19: at (0.654, -5.935, -2.674); force (-0.0002, -0.0001, 0.0000)
H20: at (4.265, -3.226, 1.597); force (-0.0002, -0.0003, 0.0007)
H21: at (6.355, -1.635, -0.383); force (-0.0001, 0.0000, 0.0000)
H22: at (0.307, 1.956, -3.517); force (-0.0002, 0.0001, 0.0003)
H23: at (0.433, 5.930, -1.047); force (-0.0001, -0.0002, 0.0000)

C#CCC#CCCC=C:

C1: at (4.288, -2.416, -5.524); force (0.0000, -0.0004, 0.0000)
C2: at (2.970, -0.564, -5.418); force (0.0002, 0.0083, -0.0001)
C3: at (1.368, 1.692, -5.296); force (0.0375, 0.0518, -0.0120)
C4: at (0.198, 2.038, -2.811); force (0.0055, 0.0027, -0.0062)
C5: at (-0.781, 2.317, -0.773); force (-0.0005, 0.0001, 0.0011)
C6: at (-1.901, 2.572, 1.741); force (-0.0002, -0.0010, -0.0002)
C7: at (-0.614, 0.857, 3.697); force (0.0000, 0.0000, -0.0002)
C8: at (-0.837, -1.887, 3.052); force (0.0002, 0.0005, -0.0007)
C9: at (-1.939, -3.597, 4.533); force (0.0000, -0.0002, 0.0001)
H10: at (5.449, -4.049, -5.613); force (-0.0001, -0.0002, 0.0000)
H11: at (2.841, 3.846, -5.906); force (-0.0463, -0.0675, 0.0185)
H12: at (-0.101, 1.550, -6.737); force (0.0038, 0.0053, -0.0010)
H13: at (-1.756, 4.535, 2.349); force (0.0000, 0.0004, 0.0000)
H14: at (-3.908, 2.110, 1.640); force (0.0001, 0.0001, 0.0000)
H15: at (-1.458, 1.206, 5.544); force (-0.0001, 0.0000, 0.0003)
H16: at (1.377, 1.387, 3.810); force (0.0002, 0.0000, 0.0000)
H17: at (-0.056, -2.461, 1.245); force (0.0000, 0.0001, 0.0003)
H18: at (-2.738, -3.076, 6.342); force (-0.0001, 0.0001, 0.0003)
H19: at (-2.061, -5.559, 3.984); force (-0.0001, -0.0002, -0.0001)